# Computed vibrations (isolated molecules, harmonic)

## N#CN1CCO[C@@H]([N+](=O)[O-])C1, C5H7N3O3

Vibrational wavenumbers, cm⁻¹: 56, 68, 136, 162, 218, 297, 328, 359, 400, 485, 513, 532, 582, 615, 648, 768, 826, 859, 878, 954, 1012, 1056, 1060, 1128, 1189, 1205, 1224, 1269, 1305, 1332, 1359, 1369, 1382, 1398, 1423, 1432, 1491, 1503, 1515, 1629, 2284, 3016, 3021, 3088, 3127, 3128, 3153, 3155
Zero-point energy: 85.7 kcal/mol
Entropy at 298.15 K (vibrations below 60 cm^-1 counted as 60): 404.1 J/(mol K)
Rotational constants (GHz): 1.796, 0.915, 0.722

## C=C[C@@H](N/C=C/C#N)C(F)(F)F, C7H7F3N2

Vibrational wavenumbers, cm⁻¹: 41, 60, 93, 104, 113, 182, 190, 212, 248, 320, 368, 390, 403, 494, 509, 526, 561, 577, 623, 674, 742, 773, 904, 958, 963, 975, 1014, 1022, 1055, 1142, 1177, 1235, 1266, 1293, 1324, 1331, 1351, 1354, 1386, 1450, 1555, 1691, 1703, 2270, 3047, 3160, 3186, 3200, 3213, 3255, 3654
Zero-point energy: 84.8 kcal/mol
Entropy at 298.15 K (vibrations below 60 cm^-1 counted as 60): 458.5 J/(mol K)
Rotational constants (GHz): 1.789, 0.466, 0.418

## C=C[C@@H](N/C=C\C#N)C(F)(F)F, C7H7F3N2

Vibrational wavenumbers, cm⁻¹: 34, 51, 65, 82, 97, 188, 201, 267, 298, 332, 365, 382, 464, 520, 534, 567, 591, 609, 634, 690, 724, 758, 880, 956, 966, 968, 1002, 1020, 1064, 1155, 1171, 1213, 1228, 1291, 1309, 1330, 1335, 1379, 1425, 1456, 1513, 1693, 1698, 2257, 3055, 3162, 3192, 3204, 3252, 3256, 3572
Zero-point energy: 85.0 kcal/mol
Entropy at 298.15 K (vibrations below 60 cm^-1 counted as 60): 458.1 J/(mol K)
Rotational constants (GHz): 1.340, 0.606, 0.511

## C1CCCC(SC[C@@]23CCCC[C@H]2SCS3)CC1, C15H26S3

Vibrational wavenumbers, cm⁻¹: 31, 35, 37, 80, 103, 111, 142, 152, 167, 197, 225, 246, 261, 284, 304, 318, 334, 357, 366, 371, 405, 433, 441, 457, 494, 498, 535, 550, 645, 675, 705, 752, 762, 766, 790, 818, 831, 836, 844, 858, 862, 872, 874, 908, 946, 950, 972, 978, 987, 996, 1023, 1035, 1043, 1074, 1089, 1097, 1104, 1117, 1134, 1136, 1148, 1168, 1183, 1214, 1224, 1230, 1235, 1243, 1250, 1258, 1261, 1286, 1290, 1313, 1318, 1321, 1349, 1356, 1367, 1369, 1369, 1378, 1382, 1388, 1389, 1396, 1402, 1408, 1462, 1481, 1484, 1489, 1490, 1492, 1493, 1498, 1503, 1506, 1508, 1514, 3012, 3013, 3015, 3017, 3026, 3026, 3029, 3034, 3039, 3042, 3049, 3054, 3060, 3061, 3064, 3067, 3071, 3073, 3076, 3081, 3083, 3086, 3094, 3097, 3121, 3126
Zero-point energy: 245.0 kcal/mol
Entropy at 298.15 K (vibrations below 60 cm^-1 counted as 60): 572.4 J/(mol K)
Rotational constants (GHz): 0.609, 0.176, 0.165

## C=C(CC#N)CO/C=C/C(=O)O, C8H9NO3

Vibrational wavenumbers, cm⁻¹: 31, 48, 52, 96, 111, 149, 171, 190, 222, 344, 355, 384, 416, 451, 512, 532, 603, 620, 690, 731, 757, 840, 859, 948, 961, 969, 987, 1002, 1008, 1012, 1050, 1137, 1239, 1252, 1265, 1278, 1287, 1345, 1379, 1407, 1414, 1464, 1475, 1511, 1683, 1717, 1796, 2305, 3012, 3050, 3084, 3095, 3155, 3214, 3240, 3249, 3775
Zero-point energy: 101.4 kcal/mol
Entropy at 298.15 K (vibrations below 60 cm^-1 counted as 60): 466.9 J/(mol K)
Rotational constants (GHz): 3.356, 0.291, 0.278